Calculated bond dissociation enthalpy by substituent (gas phase, 298.15 K, ±2 kJ/mol):

| substituent | molecule | product | bond dissociation enthalpy (kJ/mol) |
| --- | --- | --- | --- |
| mercapto | N#CCC(S)c1ccccc1 | N#CC[C](S)c1ccccc1 + [H] | 357.6 |
| H | N#CCCc1ccccc1 | N#CC[CH]c1ccccc1 + [H] | 373.9 |
| methoxy | COC(CC#N)c1ccccc1 | CO[C](CC#N)c1ccccc1 + [H] | 371.1 |
| benzyl | N#CCC(Cc1ccccc1)c1ccccc1 | N#CC[C](Cc1ccccc1)c1ccccc1 + [H] | 375.3 |
| 4-cyanophenyl | N#CCC(c1ccccc1)c1ccc(C#N)cc1 | N#CC[C](c1ccccc1)c1ccc(C#N)cc1 + [H] | 352.3 |
| difluoromethyl | N#CCC(c1ccccc1)C(F)F | N#CC[C](c1ccccc1)C(F)F + [H] | 381.4 |
| methyl | CC(CC#N)c1ccccc1 | C[C](CC#N)c1ccccc1 + [H] | 372.2 |
| 2-hydroxyethyl | N#CCC(CCO)c1ccccc1 | N#CC[C](CCO)c1ccccc1 + [H] | 370.0 |

| substituent | molecule | product | bond dissociation enthalpy (kJ/mol) |
| --- | --- | --- | --- |
| acetoxy | CC(=O)Oc1cc(N(C)C)n[nH]1 | CC(=O)OC1=CC(N(C)C)=N[N]1 + [H] | 360.9 |
| 2-oxopropyl | CC(=O)Cc1cc(N(C)C)n[nH]1 | CC(=O)CC1=CC(N(C)C)=N[N]1 + [H] | 370.0 |
| methylthio | CSc1cc(N(C)C)n[nH]1 | CSC1=CC(N(C)C)=N[N]1 + [H] | 362.4 |
| H | CN(C)c1cc[nH]n1 | CN(C)C1=N[N]C=C1 + [H] | 375.1 |
| nitro | CN(C)c1cc([N+](=O)[O-])[nH]n1 | CN(C)C1=N[N]C([N+](=O)[O-])=C1 + [H] | 375.0 |
| cyclopropyl | CN(C)c1cc(C2CC2)[nH]n1 | CN(C)C1=N[N]C(C2CC2)=C1 + [H] | 361.9 |
| vinyl | C=Cc1cc(N(C)C)n[nH]1 | C=CC1=CC(N(C)C)=N[N]1 + [H] | 364.2 |
| chloro | CN(C)c1cc(Cl)[nH]n1 | CN(C)C1=N[N]C(Cl)=C1 + [H] | 364.2 |
| amino | CN(C)c1cc(N)[nH]n1 | CN(C)C1=N[N]C(N)=C1 + [H] | 342.7 |
| methoxycarbonyl | COC(=O)c1cc(N(C)C)n[nH]1 | COC(=O)C1=CC(N(C)C)=N[N]1 + [H] | 383.3 |
| ethyl | CCc1cc(N(C)C)n[nH]1 | CCC1=CC(N(C)C)=N[N]1 + [H] | 368.9 |
| acetamido | CC(=O)Nc1cc(N(C)C)n[nH]1 | CC(=O)NC1=CC(N(C)C)=N[N]1 + [H] | 353.0 |
| carbamoyl | CN(C)c1cc(C(N)=O)[nH]n1 | CN(C)C1=N[N]C(C(N)=O)=C1 + [H] | 363.4 |
| methylsulfonyl | CN(C)c1cc(S(C)(=O)=O)[nH]n1 | CN(C)C1=N[N]C(S(C)(=O)=O)=C1 + [H] | 371.7 |

| substituent | molecule | product | bond dissociation enthalpy (kJ/mol) |
| --- | --- | --- | --- |
| trifluoromethyl | CC(CCC(F)(F)F)C1CC1 | [CH2]C(CCC(F)(F)F)C1CC1 + [H] | 426.4 |
| methoxycarbonyl | COC(=O)CCC(C)C1CC1 | [CH2]C(CCC(=O)OC)C1CC1 + [H] | 426.1 |
| amino | CC(CCN)C1CC1 | [CH2]C(CCN)C1CC1 + [H] | 426.4 |
| hydroxy | CC(CCO)C1CC1 | [CH2]C(CCO)C1CC1 + [H] | 425.3 |
| phenyl | CC(CCc1ccccc1)C1CC1 | [CH2]C(CCc1ccccc1)C1CC1 + [H] | 424.7 |
| cyclopropyl | CC(CCC1CC1)C1CC1 | [CH2]C(CCC1CC1)C1CC1 + [H] | 425.4 |
| carboxy | CC(CCC(=O)O)C1CC1 | [CH2]C(CCC(=O)O)C1CC1 + [H] | 426.2 |
| methyl | CCCC(C)C1CC1 | [CH2]C(CCC)C1CC1 + [H] | 425.4 |
| acetyl | CC(=O)CCC(C)C1CC1 | [CH2]C(CCC(C)=O)C1CC1 + [H] | 426.1 |
| vinyl | C=CCCC(C)C1CC1 | [CH2]C(CCC=C)C1CC1 + [H] | 425.5 |
| acetoxy | CC(=O)OCCC(C)C1CC1 | [CH2]C(CCOC(C)=O)C1CC1 + [H] | 427.0 |
| cyano | CC(CCC#N)C1CC1 | [CH2]C(CCC#N)C1CC1 + [H] | 426.4 |
| ethyl | CCCCC(C)C1CC1 | [CH2]C(CCCC)C1CC1 + [H] | 425.5 |
| aminomethyl | CC(CCCN)C1CC1 | [CH2]C(CCCN)C1CC1 + [H] | 425.7 |
| isopropyl | CC(C)CCC(C)C1CC1 | [CH2]C(CCC(C)C)C1CC1 + [H] | 425.8 |
| fluoro | CC(CCF)C1CC1 | [CH2]C(CCF)C1CC1 + [H] | 425.9 |
| methoxy | COCCC(C)C1CC1 | [CH2]C(CCOC)C1CC1 + [H] | 425.5 |
| tert-butyl | CC(CCC(C)(C)C)C1CC1 | [CH2]C(CCC(C)(C)C)C1CC1 + [H] | 425.2 |
| bromo | CC(CCBr)C1CC1 | [CH2]C(CCBr)C1CC1 + [H] | 425.9 |
| mercapto | CC(CCS)C1CC1 | [CH2]C(CCS)C1CC1 + [H] | 425.3 |